# Computed bond dissociation enthalpies (isolated molecules, 298.15 K, some bonds left out, ±2 kJ/mol)

## CC(=O)NC1OC1CC#N

bond: radicals formed; bond dissociation enthalpy (kJ/mol)
C-C: [CH3] + N#CCC1OC1N[C]=O; 375
C-N: C[C]=O + N#CCC1OC1[NH]; 389
C-N: CC([NH])=O + N#CCC1[CH]O1; 432
C-C: CC(=O)NC1[CH]O1 + [CH2]C#N; 363
C-C: [CH2]C1OC1NC(C)=O + [C]#N; 488
C-H: [CH2]C(=O)NC1OC1CC#N + [H]; 415
N-H: CC(=O)[N]C1OC1CC#N + [H]; 447
C-H: CC(=O)N[C]1OC1CC#N + [H]; 422
C-H: CC(=O)NC1O[C]1CC#N + [H]; 426
C-H: CC(=O)NC1OC1[CH]C#N + [H]; 378

## CC(=O)NC1OC1c1ccc(C)cc1

C-C: [CH3] + Cc1ccc(C2OC2N[C]=O)cc1; 372
C-N: C[C]=O + Cc1ccc(C2OC2[NH])cc1; 387
C-N: CC([NH])=O + Cc1ccc(C2[CH]O2)cc1; 434
C-C: CC(=O)NC1[CH]O1 + Cc1cc[c]cc1; 461
C-C: CC(=O)NC1OC1c1cc[c]cc1 + [CH3]; 434
C-H: [CH2]C(=O)NC1OC1c1ccc(C)cc1 + [H]; 412
N-H: CC(=O)[N]C1OC1c1ccc(C)cc1 + [H]; 440
C-H: CC(=O)N[C]1OC1c1ccc(C)cc1 + [H]; 426
C-H: CC(=O)NC1O[C]1c1ccc(C)cc1 + [H]; 402
C-H: CC(=O)NC1OC1c1[c]cc(C)cc1 + [H]; 472
C-H: CC(=O)NC1OC1c1c[c]c(C)cc1 + [H]; 471
C-H: [CH2]c1ccc(C2OC2NC(C)=O)cc1 + [H]; 374

## CC(=O)OC1OC1S(C)(=O)=O

C-C: [CH3] + CS(=O)(=O)C1OC1O[C]=O; 400
C-O: C[C]=O + CS(=O)(=O)C1OC1[O]; 382
C-O: CC([O])=O + CS(=O)(=O)C1[CH]O1; 402
C-S: CC(=O)OC1[CH]O1 + C[S](=O)=O; 303
C-S: CC(=O)OC1OC1[S](=O)=O + [CH3]; 308
C-H: [CH2]C(=O)OC1OC1S(C)(=O)=O + [H]; 413
C-H: CC(=O)O[C]1OC1S(C)(=O)=O + [H]; 447
C-H: CC(=O)OC1O[C]1S(C)(=O)=O + [H]; 437
C-H: [CH2]S(=O)(=O)C1OC1OC(C)=O + [H]; 438

## CC(=O)OC1OC1c1ccc(Cl)cc1

C-C: [CH3] + O=[C]OC1OC1c1ccc(Cl)cc1; 401
C-O: CC([O])=O + Clc1ccc(C2[CH]O2)cc1; 402
C-C: CC(=O)OC1[CH]O1 + Clc1cc[c]cc1; 463
C-Cl: CC(=O)OC1OC1c1cc[c]cc1 + [Cl]; 406
C-H: [CH2]C(=O)OC1OC1c1ccc(Cl)cc1 + [H]; 413
C-H: CC(=O)O[C]1OC1c1ccc(Cl)cc1 + [H]; 437
C-H: CC(=O)OC1O[C]1c1ccc(Cl)cc1 + [H]; 408
C-H: CC(=O)OC1OC1c1[c]cc(Cl)cc1 + [H]; 474
C-H: CC(=O)OC1OC1c1c[c]c(Cl)cc1 + [H]; 480

## CC(C)(C)C1OC1C1CC1

C-C: [CH3] + C[C](C)C1OC1C1CC1; 355
C-C: C[C](C)C + [CH]1OC1C1CC1; 394
C-C: CC(C)(C)C1[CH]O1 + [CH]1CC1; 441
C-H: [CH2]C(C)(C)C1OC1C1CC1 + [H]; 427
C-H: CC(C)(C)[C]1OC1C1CC1 + [H]; 428
C-H: CC(C)(C)C1O[C]1C1CC1 + [H]; 422
C-H: CC(C)(C)C1OC1[C]1CC1 + [H]; 443
C-H: CC(C)(C)C1OC1C1[CH]C1 + [H]; 458

## CC(C)(C)C1OC1[SiH3]

C-C: [CH3] + C[C](C)C1OC1[SiH3]; 355
C-C: C[C](C)C + [SiH3]C1[CH]O1; 393
C-Si: CC(C)(C)C1[CH]O1 + [SiH3]; 366
C-H: [CH2]C(C)(C)C1OC1[SiH3] + [H]; 432
C-H: CC(C)(C)[C]1OC1[SiH3] + [H]; 427
C-H: CC(C)(C)C1O[C]1[SiH3] + [H]; 402
Si-H: CC(C)(C)C1OC1[SiH2] + [H]; 385

## CC1OC1C1CCC1

C-C: [CH3] + [CH]1OC1C1CCC1; 405
C-C: CC1[CH]O1 + [CH]1CCC1; 408
C-H: [CH2]C1OC1C1CCC1 + [H]; 416
C-H: C[C]1OC1C1CCC1 + [H]; 428
C-H: CC1O[C]1C1CCC1 + [H]; 425
C-H: CC1OC1[C]1CCC1 + [H]; 406
C-H: CC1OC1C1[CH]CC1 + [H]; 423
C-H: CC1OC1C1C[CH]C1 + [H]; 420

## CC1OC1N(C)C

C-C: [CH3] + CN(C)C1[CH]O1; 394
C-N: CC1[CH]O1 + C[N]C; 372
C-N: C[N]C1OC1C + [CH3]; 326
C-H: [CH2]C1OC1N(C)C + [H]; 418
C-H: C[C]1OC1N(C)C + [H]; 414
C-H: CC1O[C]1N(C)C + [H]; 413
C-H: [CH2]N(C)C1OC1C + [H]; 392